Conformers (computed, gas phase, atoms numbered as in the SMILES, hydrogens last, ±0.1 kcal/mol):

Cc1ccc(O)cc1N(C)C:

| conformer | shape | ΔE (kcal/mol) |
| --- | --- | --- |
| 1 | C4-C5-O6-H17 -1°; C7-C8-N9-C10 -111° | 0.00 |
| 2 | C4-C5-O6-H17 179°; C7-C8-N9-C10 19° | 0.31 |
| 3 | C4-C5-O6-H17 -180°; C7-C8-N9-C10 -131° | 4.09 |
| 4 | C4-C5-O6-H17 -1°; C7-C8-N9-C10 -133° | 4.32 |

CS/C=N/COC(F)(F)F:

| conformer | shape | ΔE (kcal/mol) |
| --- | --- | --- |
| 1 | C1-S2-C3-N4 0°; C3-N4-C5-O6 -2°; N4-C5-O6-C7 166°; C5-O6-C7-F8 -63° | 0.00 |
| 2 | C1-S2-C3-N4 0°; C3-N4-C5-O6 -124°; N4-C5-O6-C7 93°; C5-O6-C7-F8 -175° | 1.48 |
| 3 | C1-S2-C3-N4 1°; C3-N4-C5-O6 121°; N4-C5-O6-C7 94°; C5-O6-C7-F8 -177° | 1.68 |
| 4 | C1-S2-C3-N4 -1°; C3-N4-C5-O6 177°; N4-C5-O6-C7 69°; C5-O6-C7-F8 42° | 2.97 |
| 5 | C1-S2-C3-N4 -1°; C3-N4-C5-O6 -178°; N4-C5-O6-C7 180°; C5-O6-C7-F8 60° | 3.06 |

CS/C=N\COC(F)(F)F:

| conformer | shape | ΔE (kcal/mol) |
| --- | --- | --- |
| 1 | C1-S2-C3-N4 178°; C3-N4-C5-O6 -179°; N4-C5-O6-C7 91°; C5-O6-C7-F8 -176° | 0.00 |
| 2 | C1-S2-C3-N4 180°; C3-N4-C5-O6 -180°; N4-C5-O6-C7 180°; C5-O6-C7-F8 60° | 0.24 |
| 3 | C1-S2-C3-N4 -177°; C3-N4-C5-O6 -18°; N4-C5-O6-C7 -96°; C5-O6-C7-F8 -68° | 0.77 |
| 4 | C1-S2-C3-N4 166°; C3-N4-C5-O6 60°; N4-C5-O6-C7 -174°; C5-O6-C7-F8 62° | 1.64 |

CSc1c([C@H](N)CC2CC[C@H]3CCCC[C@@H]3CC2)noc1C(=O)O:

| conformer | shape | ΔE (kcal/mol) |
| --- | --- | --- |
| 1 | C1-S2-C3-C4 127°; C3-C4-C5-N6 -165°; C4-C5-N6-H29 62°; C4-C5-C7-C8 -165°; C5-C7-C8-C9 76°; C10 on C11 equatorial; C17 on C16 equatorial | 0.00 |
| 2 | C1-S2-C3-C4 -115°; C3-C4-C5-N6 55°; C4-C5-N6-H29 -75°; C4-C5-C7-C8 -60°; C5-C7-C8-C9 89°; C10 on C11 equatorial; C17 on C16 equatorial | 2.01 |
| 3 | C1-S2-C3-C4 -100°; C3-C4-C5-N6 51°; C4-C5-N6-H29 -80°; C4-C5-C7-C8 -176°; C5-C7-C8-C9 69°; C10 on C11 equatorial; C17 on C16 equatorial | 2.77 |
| 4 | C1-S2-C3-C4 -110°; C3-C4-C5-N6 -163°; C4-C5-N6-H29 60°; C4-C5-C7-C8 82°; C5-C7-C8-C9 -62°; C10 on C11 equatorial; C17 on C16 equatorial | 5.41 |
| 5 | C1-S2-C3-C4 -127°; C3-C4-C5-N6 -66°; C4-C5-N6-H29 -176°; C4-C5-C7-C8 -152°; C5-C7-C8-C9 174°; C10 on C11 equatorial; C17 on C16 equatorial | 5.52 |

CSc1c([C@H](N)C[C@H]2CC[C@@H]3CCCC[C@@H]3CC2)noc1C(=O)O:

| conformer | shape | ΔE (kcal/mol) |
| --- | --- | --- |
| 1 | C1-S2-C3-C4 -120°; C3-C4-C5-N6 -66°; C4-C5-N6-H29 -177°; C4-C5-C7-C8 179°; C5-C7-C8-C9 54°; C10 on C11 axial; C17 on C16 equatorial | 0.00 |
| 2 | C1-S2-C3-C4 -127°; C3-C4-C5-N6 59°; C4-C5-N6-H29 57°; C4-C5-C7-C8 -175°; C5-C7-C8-C9 -86°; C10 on C11 axial; C17 on C16 equatorial | 1.08 |
| 3 | C1-S2-C3-C4 135°; C3-C4-C5-N6 55°; C4-C5-N6-H29 180°; C4-C5-C7-C8 178°; C5-C7-C8-C9 139°; C10 on C11 axial; C17 on C16 equatorial | 1.35 |
| 4 | C1-S2-C3-C4 -110°; C3-C4-C5-N6 56°; C4-C5-N6-H29 -61°; C4-C5-C7-C8 -59°; C5-C7-C8-C9 172°; C10 on C11 axial; C17 on C16 equatorial | 1.87 |
| 5 | C1-S2-C3-C4 -124°; C3-C4-C5-N6 46°; C4-C5-N6-H29 67°; C4-C5-C7-C8 60°; C5-C7-C8-C9 80°; C10 on C11 axial; C17 on C16 equatorial | 2.54 |

CSc1c([C@H](N)C[C@@H]2CC[C@@H]3CCCC[C@@H]3CC2)noc1C(=O)O:

| conformer | shape | ΔE (kcal/mol) |
| --- | --- | --- |
| 1 | C1-S2-C3-C4 -111°; C3-C4-C5-N6 54°; C4-C5-N6-H29 166°; C4-C5-C7-C8 -177°; C5-C7-C8-C9 -166°; C10 on C11 axial; C17 on C16 equatorial | 0.00 |
| 2 | C1-S2-C3-C4 -118°; C3-C4-C5-N6 -164°; C4-C5-N6-H29 63°; C4-C5-C7-C8 -166°; C5-C7-C8-C9 -164°; C10 on C11 axial; C17 on C16 equatorial | 0.22 |
| 3 | C1-S2-C3-C4 116°; C3-C4-C5-N6 -168°; C4-C5-N6-H29 -56°; C4-C5-C7-C8 72°; C5-C7-C8-C9 -66°; C10 on C11 axial; C17 on C16 equatorial | 2.07 |
| 4 | C1-S2-C3-C4 115°; C3-C4-C5-N6 56°; C4-C5-N6-H29 57°; C4-C5-C7-C8 -177°; C5-C7-C8-C9 -179° | 3.29 |
| 5 | C1-S2-C3-C4 120°; C3-C4-C5-N6 -151°; C4-C5-N6-H29 -55°; C4-C5-C7-C8 -174°; C5-C7-C8-C9 49°; C10 on C11 axial; C17 on C16 equatorial | 3.32 |